Conformers (computed, isolated molecules, atoms numbered as in the SMILES, hydrogens last, ±0.004 eV):

COC(=O)[C@H]1CC[C@H]2[C@@H]3CCC[C@H]3O[C@H]2C1

conformer: shape | ΔE (eV)
1: C1-O2-C3-O4 -1°; O2-C3-C5-C6 162°; C3 on C5 equatorial; C9 on C8 axial; O14 on C15 equatorial | 0.000
2: C1-O2-C3-O4 1°; O2-C3-C5-C6 76°; C3 on C5 equatorial; C9 on C8 axial; O14 on C15 equatorial | 0.012
3: C1-O2-C3-O4 1°; O2-C3-C5-C6 -57°; C3 on C5 equatorial; C9 on C8 axial; O14 on C15 equatorial | 0.030
4: C1-O2-C3-O4 0°; O2-C3-C5-C6 -64°; C3 on C5 equatorial; C9 on C8 axial; O14 on C15 equatorial | 0.031
5: C1-O2-C3-O4 -1°; O2-C3-C5-C6 163° | 0.034

C=CO[C@H](/C=C/c1cccs1)N(C)C

1: C1-C2-O3-C4 -172°; C2-O3-C4-C5 -133°; O3-C4-C5-C6 9°; C5-C6-C7-C8 -179°; O3-C4-N12-C13 -65° | 0.000
2: C1-C2-O3-C4 171°; C2-O3-C4-C5 -83°; O3-C4-C5-C6 -1°; C5-C6-C7-C8 0°; O3-C4-N12-C13 62° | 0.033
3: C1-C2-O3-C4 -176°; C2-O3-C4-C5 -172°; O3-C4-C5-C6 137°; C5-C6-C7-C8 176°; O3-C4-N12-C13 66° | 0.037
4: C1-C2-O3-C4 5°; C2-O3-C4-C5 -77°; O3-C4-C5-C6 145°; C5-C6-C7-C8 -14°; O3-C4-N12-C13 65° | 0.068
5: C1-C2-O3-C4 -7°; C2-O3-C4-C5 -160°; O3-C4-C5-C6 -1°; C5-C6-C7-C8 178°; O3-C4-N12-C13 -164° | 0.069

C=CO[C@H](/C=C\c1cccs1)N(C)C

1: C1-C2-O3-C4 5°; C2-O3-C4-C5 -78°; O3-C4-C5-C6 148°; C5-C6-C7-C8 28°; O3-C4-N12-C13 -63° | 0.000
2: C1-C2-O3-C4 -175°; C2-O3-C4-C5 60°; O3-C4-C5-C6 85°; C5-C6-C7-C8 -31°; O3-C4-N12-C13 -176° | 0.144
3: C1-C2-O3-C4 -6°; C2-O3-C4-C5 -160°; O3-C4-C5-C6 129°; C5-C6-C7-C8 -47°; O3-C4-N12-C13 66° | 0.156
4: C1-C2-O3-C4 4°; C2-O3-C4-C5 -150°; O3-C4-C5-C6 94°; C5-C6-C7-C8 -31°; O3-C4-N12-C13 44° | 0.187

C=C[C@H]1CCCc2cc(NC(C)=O)ncc21

1: C1-C2-C3-C4 115°; C8-C9-N10-C11 -1°; C9-N10-C11-C12 -178° | 0.000
2: C1-C2-C3-C4 -117°; C8-C9-N10-C11 -2°; C9-N10-C11-C12 -177° | 0.000
3: C1-C2-C3-C4 8°; C8-C9-N10-C11 -2°; C9-N10-C11-C12 -177° | 0.068
4: C1-C2-C3-C4 -104°; C8-C9-N10-C11 1°; C9-N10-C11-C12 178° | 0.070
5: C1-C2-C3-C4 -6°; C8-C9-N10-C11 0°; C9-N10-C11-C12 -179° | 0.099

O=C[C@H]1C[C@@H](C(F)(F)F)CO1

1: O1-C2-C3-C4 33°; C4-C5-C6-F7 176° | 0.000
2: O1-C2-C3-C4 47°; C4-C5-C6-F7 176° | 0.005
3: O1-C2-C3-C4 92°; C4-C5-C6-F7 175° | 0.020
4: O1-C2-C3-C4 -117°; C4-C5-C6-F7 174° | 0.041

C=C(F)c1cccc(CC)c1

1: C1-C2-C4-C5 -15°; C7-C8-C9-C10 -90° | 0.000
2: C1-C2-C4-C5 -6°; C7-C8-C9-C10 87° | 0.000
3: C1-C2-C4-C5 -176°; C7-C8-C9-C10 84° | 0.002
4: C1-C2-C4-C5 -164°; C7-C8-C9-C10 -89° | 0.002
5: C1-C2-C4-C5 -163°; C7-C8-C9-C10 16° | 0.042